Calculated conformers (gas phase, atoms numbered as in the SMILES, hydrogens last, ±0.1 kcal/mol):

C=C[C@H](C[C@@H](C=C)S(C)(=O)=O)SC:

{"conformer": "1", "shape": "C1-C2-C3-C4 -127°; C2-C3-C4-C5 63°; C3-C4-C5-C6 63°; C4-C5-C6-C7 -127°; C4-C5-S8-C9 60°", "relative_energy_kcal_per_mol": 0.00}
{"conformer": "2", "shape": "C1-C2-C3-C4 -120°; C2-C3-C4-C5 -74°; C3-C4-C5-C6 69°; C4-C5-C6-C7 -128°; C4-C5-S8-C9 174°", "relative_energy_kcal_per_mol": 0.32}
{"conformer": "3", "shape": "C1-C2-C3-C4 2°; C2-C3-C4-C5 179°; C3-C4-C5-C6 172°; C4-C5-C6-C7 -119°; C4-C5-S8-C9 -175°", "relative_energy_kcal_per_mol": 0.52}
{"conformer": "4", "shape": "C1-C2-C3-C4 -127°; C2-C3-C4-C5 64°; C3-C4-C5-C6 69°; C4-C5-C6-C7 18°; C4-C5-S8-C9 67°", "relative_energy_kcal_per_mol": 0.69}
{"conformer": "5", "shape": "C1-C2-C3-C4 10°; C2-C3-C4-C5 177°; C3-C4-C5-C6 159°; C4-C5-C6-C7 33°; C4-C5-S8-C9 -176°", "relative_energy_kcal_per_mol": 1.09}

C=C[C@@H](C[C@@H](C=C)S(C)(=O)=O)SC:

{"conformer": "1", "shape": "C1-C2-C3-C4 128°; C2-C3-C4-C5 -176°; C3-C4-C5-C6 59°; C4-C5-C6-C7 -120°; C4-C5-S8-C9 174°", "relative_energy_kcal_per_mol": 0.00}
{"conformer": "2", "shape": "C1-C2-C3-C4 -9°; C2-C3-C4-C5 -177°; C3-C4-C5-C6 68°; C4-C5-C6-C7 54°; C4-C5-S8-C9 -179°", "relative_energy_kcal_per_mol": 1.79}
{"conformer": "3", "shape": "C1-C2-C3-C4 -9°; C2-C3-C4-C5 -71°; C3-C4-C5-C6 150°; C4-C5-C6-C7 -123°; C4-C5-S8-C9 173°", "relative_energy_kcal_per_mol": 1.95}
{"conformer": "4", "shape": "C1-C2-C3-C4 129°; C2-C3-C4-C5 -174°; C3-C4-C5-C6 63°; C4-C5-C6-C7 -120°; C4-C5-S8-C9 65°", "relative_energy_kcal_per_mol": 2.02}
{"conformer": "5", "shape": "C1-C2-C3-C4 -10°; C2-C3-C4-C5 -172°; C3-C4-C5-C6 69°; C4-C5-C6-C7 -121°; C4-C5-S8-C9 67°", "relative_energy_kcal_per_mol": 2.68}

C=C[C@H](C[C@@H](C=C)S(C)(=O)=O)c1ccc(N)cc1:

{"conformer": "1", "shape": "C1-C2-C3-C4 12°; C2-C3-C4-C5 69°; C3-C4-C5-C6 78°; C4-C5-C6-C7 -120°; C4-C5-S8-C9 176°", "relative_energy_kcal_per_mol": 0.00}
{"conformer": "2", "shape": "C1-C2-C3-C4 -114°; C2-C3-C4-C5 66°; C3-C4-C5-C6 74°; C4-C5-C6-C7 9°; C4-C5-S8-C9 -63°", "relative_energy_kcal_per_mol": 0.90}
{"conformer": "3", "shape": "C1-C2-C3-C4 -115°; C2-C3-C4-C5 -180°; C3-C4-C5-C6 164°; C4-C5-C6-C7 8°; C4-C5-S8-C9 -61°", "relative_energy_kcal_per_mol": 1.27}
{"conformer": "4", "shape": "C1-C2-C3-C4 2°; C2-C3-C4-C5 180°; C3-C4-C5-C6 163°; C4-C5-C6-C7 34°; C4-C5-S8-C9 -172°", "relative_energy_kcal_per_mol": 1.66}